Conformers, computed (isolated molecules, atoms numbered as in the SMILES, hydrogens last, from a machine-learned potential, ±0.1 kcal/mol)

**C#C[C@H]1CCN(N)C(=O)C1**

conformer	shape	relative energy (kcal/mol)
1	C5-N6-N7-H17 -118°	0.00
2	C5-N6-N7-H17 112°	0.01
3	C5-N6-N7-H17 -118°	3.50
4	C5-N6-N7-H17 -132°	4.37

**C#C[C@H]1CCN(NC(C)=O)C(=O)C1**

conformer	shape	relative energy (kcal/mol)
1	C5-N6-N7-C8 -85°; N6-N7-C8-C9 -164°	0.00
2	C5-N6-N7-C8 -80°; N6-N7-C8-C9 -169°	0.01
3	C5-N6-N7-C8 -82°; N6-N7-C8-C9 -165°	0.05
4	C5-N6-N7-C8 87°; N6-N7-C8-C9 161°	0.89
5	C5-N6-N7-C8 109°; N6-N7-C8-C9 -20°	1.83

**C#C[C@H]1CCN(S)C(=O)C1**

conformer	shape	relative energy (kcal/mol)
1	C5-N6-S7-H17 166°	0.00
2	C5-N6-S7-H17 -163°	0.08
3	C5-N6-S7-H17 91°	2.29
4	C5-N6-S7-H17 -93°	3.09

**C#C[C@H]1CCN(SC)C(=O)C1**

conformer	shape	relative energy (kcal/mol)
1	C5-N6-S7-C8 96°	0.00
2	C5-N6-S7-C8 -97°	0.38
3	C5-N6-S7-C8 110°	0.69
4	C5-N6-S7-C8 -112°	0.73
5	C5-N6-S7-C8 96°	2.85

**C#CN1CC[C@H](C(=O)O)CC1=O**

conformer	shape	relative energy (kcal/mol)
1	C5-C6-C7-O8 -8°; C6-C7-O9-H19 179°	0.00
2	C5-C6-C7-O8 -107°; C6-C7-O9-H19 -179°	0.34
3	C5-C6-C7-O8 120°; C6-C7-O9-H19 180°	0.85
4	C5-C6-C7-O8 -15°; C6-C7-O9-H19 178°	1.72
5	C5-C6-C7-O8 128°; C6-C7-O9-H19 -179°	2.84

**C#CN1CC[C@H](C(C)(C)C)CC1=O**

conformer	shape	relative energy (kcal/mol)
1	C5-C6-C7-C8 -175°	0.00
2	C5-C6-C7-C8 -71°	1.76
3	C5-C6-C7-C8 -68°	2.12